Computed reaction energies (isolated molecules, 298.15 K, ±0.6 kcal/mol)

reaction: type; ΔH (kcal/mol); Gibbs energy of reaction (kcal/mol)
- O=C(O)CN=CCS + methane (C) ⇌ C=NCC(=O)O + CCS: exchange of groups with methane; 8.0; 6.0
- O=C(O)CN=CCS + methylamine (CN) ⇌ CNC(=O)CN=CCS + water (O): condensation of the acid with methylamine; -9.6; -9.3
- O=C(O)CN=CCS + hydrogen ([H][H]) ⇌ O=C(O)CNCCS: hydrogenation of the C=N bond; -22.4; -13.6
- O=C(O)CN=CCS ⇌ CN=CCS + carbon dioxide (O=C=O): loss of carbon dioxide; -7.9; -18.8
- O=C(O)CN=CCS + methanol (CO) ⇌ COC(=O)CN=CCS + water (O): esterification with methanol; -4.7; -3.6
- O=C(O)CN=CCS + chlorine (ClCl) ⇌ O=C(O)CN=CC(S)Cl + hydrogen chloride (Cl): chlorination of a saturated carbon; -25.7; -25.3
- O=C(O)CN=CCS + chlorine (ClCl) ⇌ O=C(O)C(Cl)N=CCS + hydrogen chloride (Cl): chlorination of a saturated carbon; -27.3; -26.9
- O=C(O)CN=CCS + methane (C) ⇌ acetic acid (CC(=O)O) + CN=CCS: exchange of groups with methane; 1.2; -1.7
- O=CCC=NCC(=O)O + methane (C) ⇌ acetic acid (CC(=O)O) + CN=CCC=O: exchange of groups with methane; 1.2; -1.8
- O=CCC=NCC(=O)O + hydrogen ([H][H]) ⇌ O=CCCNCC(=O)O: hydrogenation of the C=N bond; -23.1; -13.9
- O=CCC=NCC(=O)O + water (O) ⇌ O=C(O)CN=CCC(O)O: hydration of the carbonyl group; -10.6; 1.5
- O=CCC=NCC(=O)O + chlorine (ClCl) ⇌ O=CCC=NC(Cl)C(=O)O + hydrogen chloride (Cl): chlorination of a saturated carbon; -27.3; -26.9
- O=CCC=NCC(=O)O ⇌ CN=CCC=O + carbon dioxide (O=C=O): loss of carbon dioxide; -7.9; -18.9
- O=CCC=NCC(=O)O + methanol (CO) ⇌ COC(=O)CN=CCC=O + water (O): esterification with methanol; -4.5; -3.5
- O=CCC=NCC(=O)O + methane (C) ⇌ CC=NCC(=O)O + acetaldehyde (CC=O): exchange of groups with methane; 0.0; -2.2
- O=CCC=NCC(=O)O + hydrogen cyanide (C#N) ⇌ N#CC(O)CC=NCC(=O)O: addition of hydrogen cyanide to the carbonyl group; -16.7; -4.9
- O=CCC=NCC1CC1 + hydroxylamine (NO) ⇌ ON=CCC=NCC1CC1 + water (O): oxime formation; -12.5; -10.9
- O=CCC=NCC1CC1 + hydrogen ([H][H]) ⇌ OCCC=NCC1CC1: hydrogenation of the C=O bond; -20.8; -11.5
- O=CCC=NCC1CC1 + hydrogen ([H][H]) ⇌ O=CCCNCC1CC1: hydrogenation of the C=N bond; -22.3; -13.3
- O=CCC=NCC1CC1 + chlorine (ClCl) ⇌ O=CCC=NC(Cl)C1CC1 + hydrogen chloride (Cl): chlorination of a saturated carbon; -31.1; -30.5
- O=CCC=NCC1CC1 + chlorine (ClCl) ⇌ O=CCC=NCC1CC1Cl + hydrogen chloride (Cl): chlorination of a saturated carbon; -28.3; -27.6
- O=CCC=NCC1CC1 + methanol (CO) ⇌ COC(O)CC=NCC1CC1: addition of methanol to the carbonyl group; -15.1; -1.5
- O=CCC=NCC1CC1 + water (O) ⇌ OC(O)CC=NCC1CC1: hydration of the carbonyl group; -10.3; 1.8
- O=CCC=NCC1CC1 + hydrogen peroxide (OO) ⇌ O=C(O)CC=NCC1CC1 + water (O): oxidation of the C(=O)-H group with hydrogen peroxide; -90.0; -88.1
- O=CCC=NCO ⇌ O=CCC=NC=O + hydrogen ([H][H]): loss of hydrogen from the alcohol; 13.1; 4.4
- O=CCC=NCO + chlorine (ClCl) ⇌ O=CC(Cl)C=NCO + hydrogen chloride (Cl): chlorination of a saturated carbon; -26.0; -25.5
- O=CCC=NCO + methane (C) ⇌ CC=NCO + acetaldehyde (CC=O): exchange of groups with methane; 0.5; -1.5
- O=CCC=NCO + hydroxylamine (NO) ⇌ OCN=CCC=NO + water (O): oxime formation; -13.1; -11.5
- O=CCC=NCO + water (O) ⇌ OCN=CCC(O)O: hydration of the carbonyl group; -9.5; 2.4
- O=CCC=NCO + chlorine (ClCl) ⇌ O=CCC=NC(O)Cl + hydrogen chloride (Cl): chlorination of a saturated carbon; -33.9; -33.1
- O=CCC=NCO + hydrogen ([H][H]) ⇌ OCCC=NCO: hydrogenation of the C=O bond; -20.6; -11.2
- O=CCC=NCO + methane (C) ⇌ C=NCO + propanal (CCC=O): exchange of groups with methane; 6.5; 4.8
- O=CCC=NCS + hydrogen peroxide (OO) ⇌ O=C(O)CC=NCS + water (O): oxidation of the C(=O)-H group with hydrogen peroxide; -88.9; -86.9
- O=CCC=NCS + methanol (CO) ⇌ COC(O)CC=NCS: addition of methanol to the carbonyl group; -14.6; -1.3
- O=CCC=NCS + methylamine (CN) ⇌ CN=CCC=NCS + water (O): imine formation with methylamine; -5.3; -4.0
- O=CCC=NCS + hydrogen cyanide (C#N) ⇌ N#CC(O)CC=NCS: addition of hydrogen cyanide to the carbonyl group; -16.8; -4.9
- O=CCC=NCS + water (O) ⇌ OC(O)CC=NCS: hydration of the carbonyl group; -10.2; 1.9
- O=CCC=NCS + chlorine (ClCl) ⇌ O=CCC=NC(S)Cl + hydrogen chloride (Cl): chlorination of a saturated carbon; -28.7; -27.8
- O=CCC=NCS + chlorine (ClCl) ⇌ O=CC(Cl)C=NCS + hydrogen chloride (Cl): chlorination of a saturated carbon; -26.0; -25.3
- O=CCC=NCS + methane (C) ⇌ formaldehyde (C=O) + CCC=NCS: exchange of groups with methane; 9.1; 7.9
- O=CCC=NC[N+](=O)[O-] + 3 hydrogen ([H][H]) ⇌ NCN=CCC=O + 2 water (O): reduction of the nitro group with hydrogen; -108.1; -104.6
- O=CCC=NC[N+](=O)[O-] + methanol (CO) ⇌ COC(O)CC=NC[N+](=O)[O-]: addition of methanol to the carbonyl group; -14.3; -0.9
- O=CCC=NC[N+](=O)[O-] + chlorine (ClCl) ⇌ O=CCC=NC(Cl)[N+](=O)[O-] + hydrogen chloride (Cl): chlorination of a saturated carbon; -26.8; -26.0
- O=CCC=NC[N+](=O)[O-] + methylamine (CN) ⇌ CN=CCC=NC[N+](=O)[O-] + water (O): imine formation with methylamine; -5.4; -4.1
- O=CCC=NC[N+](=O)[O-] + hydroxylamine (NO) ⇌ O=[N+]([O-])CN=CCC=NO + water (O): oxime formation; -13.1; -11.3
- O=CCC=NC[N+](=O)[O-] + hydrogen peroxide (OO) ⇌ O=C(O)CC=NC[N+](=O)[O-] + water (O): oxidation of the C(=O)-H group with hydrogen peroxide; -88.6; -87.2
- O=CCC=NC[N+](=O)[O-] + methane (C) ⇌ C=NC[N+](=O)[O-] + propanal (CCC=O): exchange of groups with methane; 7.2; 5.1
- O=CCC=NC[N+](=O)[O-] + hydrogen ([H][H]) ⇌ O=[N+]([O-])CN=CCCO: hydrogenation of the C=O bond; -20.7; -11.3